Computed proton affinities (isolated molecules, 298.15 K, ±2 kJ/mol)

O=C(O)CCC(O)c1ccc([N+](=O)[O-])cc1

ion formed                              atom  proton affinity (kJ/mol)
O=[N+]([O-])c1ccc(C(O)CCC(O)=[OH+])cc1  O     859

C[Si](C)(C)C1CCC(C(F)F)C1=O

ion formed                       atom  proton affinity (kJ/mol)
C[Si](C)(C)C1CCC(C(F)F)C1=[OH+]  O     871

CC(=O)OCSCC(F)(F)F

ion formed              atom  proton affinity (kJ/mol)
CC(=[OH+])OCSCC(F)(F)F  O     815
CC(=O)OC[SH+]CC(F)(F)F  S     780
CC(=O)[OH+]CSCC(F)(F)F  O     748